## Bond lengths and angles (computed, isolated molecules, atoms numbered as in the SMILES, hydrogens last)

### N[C@H]1CC[C@@H](/C=N/O)C1

bond: length (Å)
- N1-C2: 1.465
- C2-C3: 1.525
- C3-C4: 1.531
- C4-C5: 1.551
- C5-C6: 1.491
- C6=N7: 1.273
- N7-O8: 1.409
- C5-C9: 1.551
- C9-C2: 1.525

angle: value (degrees)
- N1-C2-C3: 108.9
- N1-C2-C9: 108.8
- C3-C2-C9: 102.4
- C2-C3-C4: 103.7
- C3-C4-C5: 105.4
- C4-C5-C6: 111.4
- C4-C5-C9: 105.1
- C6-C5-C9: 112.2
- C5-C6-N7: 119.8
- C6-N7-O8: 110.5
- C5-C9-C2: 105.7

### C=C[C@H]1C[C@H](C(C)C)C(=O)O1

bond: length (Å)
- C1=C2: 1.330
- C2-C3: 1.499
- C3-C4: 1.534
- C4-C5: 1.524
- C5-C6: 1.528
- C6-C7: 1.524
- C6-C8: 1.523
- C5-C9: 1.518
- C9=O10: 1.196
- C9-O11: 1.359
- O11-C3: 1.436

angle: value (degrees)
- C1-C2-C3: 124.9
- C2-C3-C4: 112.6
- C2-C3-O11: 111.0
- C4-C3-O11: 104.7
- C3-C4-C5: 101.9
- C4-C5-C6: 118.2
- C4-C5-C9: 102.4
- C6-C5-C9: 112.6
- C5-C6-C7: 112.9
- C5-C6-C8: 110.4
- C7-C6-C8: 111.0
- C5-C9-O10: 128.1
- C5-C9-O11: 109.8
- O10-C9-O11: 122.1

### Cc1ccc([C@](N)(O)CS)cc1

bond: length (Å)
- C1-C2: 1.502
- C2:C3: 1.394
- C3:C4: 1.389
- C4:C5: 1.395
- C5-C6: 1.515
- C6-N7: 1.446
- C6-O8: 1.420
- C6-C9: 1.535
- C9-S10: 1.816
- C5:C11: 1.392
- C11:C12: 1.391
- C12:C2: 1.393

angle: value (degrees)
- C1-C2-C3: 120.9
- C1-C2-C12: 121.1
- C3-C2-C12: 118.0
- C2-C3-C4: 121.1
- C3-C4-C5: 120.4
- C4-C5-C6: 119.9
- C4-C5-C11: 118.9
- C6-C5-C11: 121.2
- C5-C6-N7: 109.4
- C5-C6-O8: 107.4
- C5-C6-C9: 108.4
- N7-C6-O8: 113.3
- N7-C6-C9: 108.9
- O8-C6-C9: 109.3

### CC(=O)c1csc(O)c1Cn1ncnn1

bond: length (Å)
- C1-C2: 1.508
- C2=O3: 1.217
- C2-C4: 1.482
- C4:C5: 1.371
- C5:S6: 1.708
- S6:C7: 1.726
- C7-O8: 1.343
- C7:C9: 1.370
- C9-C10: 1.500
- C10-N11: 1.462
- N11:N12: 1.326
- N12:C13: 1.327
- C13:N14: 1.343
- N14:N15: 1.316
- C9:C4: 1.439
- N15:N11: 1.313

angle: value (degrees)
- C1-C2-O3: 120.6
- C1-C2-C4: 117.8
- O3-C2-C4: 121.6
- C2-C4-C5: 122.2
- C2-C4-C9: 125.6
- C5-C4-C9: 112.2
- C4-C5-S6: 112.6
- C5-S6-C7: 91.2
- S6-C7-O8: 118.3
- S6-C7-C9: 112.6
- O8-C7-C9: 129.1
- C7-C9-C10: 122.0
- C7-C9-C4: 111.3
- C10-C9-C4: 126.7

### CN(C)CNS(=O)(=O)CN(C)C

bond: length (Å)
- C1-N2: 1.454
- N2-C3: 1.455
- N2-C4: 1.456
- C4-N5: 1.445
- N5-S6: 1.630
- S6=O7: 1.428
- S6=O8: 1.428
- S6-C9: 1.787
- C9-N10: 1.444
- N10-C11: 1.459
- N10-C12: 1.456

angle: value (degrees)
- C1-N2-C3: 110.2
- C1-N2-C4: 110.6
- C3-N2-C4: 109.0
- N2-C4-N5: 114.6
- C4-N5-S6: 120.7
- N5-S6-O7: 105.8
- N5-S6-O8: 107.2
- N5-S6-C9: 106.8
- O7-S6-O8: 121.6
- O7-S6-C9: 108.5
- O8-S6-C9: 106.2
- S6-C9-N10: 112.2
- C9-N10-C11: 112.1
- C9-N10-C12: 110.4

### C1C[C@H]2CC[C@]2(CS[C@H]2CN[C@H]3OCO[C@@H]3C2)N1

bond: length (Å)
- C1-C2: 1.584
- C2-C3: 1.512
- C3-C4: 1.551
- C4-C5: 1.572
- C5-C6: 1.555
- C6-C7: 1.533
- C7-S8: 1.811
- S8-C9: 1.828
- C9-C10: 1.543
- C10-N11: 1.469
- N11-C12: 1.434
- C12-O13: 1.412
- O13-C14: 1.426
- C14-O15: 1.422
- O15-C16: 1.416
- C16-C17: 1.505
- C6-N18: 1.471
- N18-C1: 1.512
- C6-C3: 1.515
- C17-C9: 1.543
- C16-C12: 1.506

angle: value (degrees)
- C2-C1-N18: 110.2
- C1-C2-C3: 97.9
- C2-C3-C4: 145.6
- C2-C3-C6: 103.0
- C4-C3-C6: 88.7
- C3-C4-C5: 85.0
- C4-C5-C6: 86.5
- C5-C6-C7: 109.5
- C5-C6-N18: 133.2
- C5-C6-C3: 86.8
- C7-C6-N18: 107.2
- C7-C6-C3: 114.0
- N18-C6-C3: 103.6
- C6-C7-S8: 115.8